## Electron affinities of radicals (computed, gas phase, 298.15 K, from a machine-learned potential, ±0.5 kcal/mol)

radical: anion | electron affinity (kcal/mol)
NC(=O)[C]1CCCC(C2CC2)C1: NC(=O)[C-]1CCCC(C2CC2)C1 | 31.5
NC(=O)[CH]NC(=O)OCc1ccccc1: NC(=O)[CH-]NC(=O)OCc1ccccc1 | 35.0
C#CCNC(=O)O[CH]C(N)=O: C#CCNC(=O)O[CH-]C(N)=O | 35.5
CS(=O)(=O)[C]1CCCC(F)O1: CS(=O)(=O)[C-]1CCCC(F)O1 | 42.1
N#CCCC[CH]C(N)=O: N#CCCC[CH-]C(N)=O | 42.2
CC(=O)[CH]C1C=C([Si](C)(C)C)C1: CC(=O)[CH-]C1C=C([Si](C)(C)C)C1 | 42.7
N#C[CH]CCCC(N)=O: N#C[CH-]CCCC(N)=O | 44.0
[CH2]C(=O)CC1C=C([Si](C)(C)C)C1: [CH2-]C(=O)CC1C=C([Si](C)(C)C)C1 | 44.6
CSCC(=O)O[CH]C(C)=O: CSCC(=O)O[CH-]C(C)=O | 49.7
CS[CH]C(=O)OCC(C)=O: CS[CH-]C(=O)OCC(C)=O | 50.4
[CH2]C(=O)COC(=O)CSC: [CH2-]C(=O)COC(=O)CSC | 53.5
[CH2]S(=O)(=O)C1CCCC(F)O1: [CH2-]S(=O)(=O)C1CCCC(F)O1 | 54.7
CC(C)C1[C](OC(F)(F)F)C(=O)NC1=O: CC(C)C1C(=O)NC(=O)[C-]1OC(F)(F)F | 59.7
[O]Cc1nnc(O)s1: [O-]Cc1nnc(O)s1 | 63.7
[NH]C(=O)C1CCCC(C2CC2)C1: [NH-]C(=O)C1CCCC(C2CC2)C1 | 67.2
N#CCCCCC([NH])=O: N#CCCCCC([NH-])=O | 75.3
NC(=O)C[N]C(=O)OCc1ccccc1: NC(=O)C[N-]C(=O)OCc1ccccc1 | 76.1
[NH]C(=O)CNC(=O)OCc1ccccc1: [NH-]C(=O)CNC(=O)OCc1ccccc1 | 77.0
[O]c1nnc(CO)s1: [O-]c1nnc(CO)s1 | 77.7
C#CC[N]C(=O)OCC(N)=O: C#CC[N-]C(=O)OCC(N)=O | 79.2
[C]#CCNC(=O)OCC(N)=O: [C-]#CCNC(=O)OCC(N)=O | 82.4
[NH]S(=O)(=O)C1(C=O)CCCCC1: [NH-]S(=O)(=O)C1(C=O)CCCCC1 | 83.8
CC(C)C1C(=O)[N]C(=O)C1OC(F)(F)F: CC(C)C1C(=O)[N-]C(=O)C1OC(F)(F)F | 103.4